Calculated geometry (gas phase, Å, at the energy minimum):

N#C[C@](N)(S)CCc1ccccc1, C10H12N2S:

25
N#C[C@](N)(S)CCc1ccccc1 C10H12N2S
N -3.23 0.22 1.27
C -2.30 0.87 1.10
C -1.06 1.66 0.87
N 0.08 1.15 1.60
S -1.44 3.33 1.52
C -0.77 1.71 -0.64
C -0.83 0.37 -1.38
C 0.14 -0.67 -0.91
C -0.29 -1.78 -0.18
C 0.62 -2.72 0.29
C 1.98 -2.56 0.04
C 2.42 -1.47 -0.69
C 1.51 -0.53 -1.16
H -0.12 1.13 2.59
H 0.31 0.21 1.30
H -0.20 3.78 1.30
H -1.49 2.39 -1.09
H 0.22 2.16 -0.74
H -1.85 -0.03 -1.31
H -0.65 0.58 -2.44
H -1.35 -1.90 0.02
H 0.27 -3.57 0.86
H 2.69 -3.29 0.41
H 3.48 -1.34 -0.90
H 1.86 0.32 -1.73

Rotational constants (GHz): 1.380, 0.426, 0.396

C#Cc1ccccc1OCN, C9H9NO:

20
C#Cc1ccccc1OCN C9H9NO
C 0.39 1.07 3.23
C -0.05 0.46 2.29
C -0.60 -0.27 1.20
C -1.65 -1.17 1.40
C -2.18 -1.89 0.34
C -1.66 -1.71 -0.94
C -0.62 -0.82 -1.16
C -0.08 -0.10 -0.10
O 0.94 0.79 -0.22
C 1.49 1.00 -1.53
N 2.53 1.96 -1.47
H 0.79 1.61 4.06
H -2.04 -1.29 2.40
H -3.00 -2.58 0.51
H -2.07 -2.26 -1.77
H -0.23 -0.70 -2.16
H 0.70 1.36 -2.18
H 1.88 0.05 -1.90
H 3.28 1.65 -0.87
H 2.19 2.84 -1.12

Rotational constants (GHz): 1.519, 0.921, 0.577

O=CSc1ccccc1, C7H6OS:

15
O=CSc1ccccc1 C7H6OS
O 2.84 0.07 0.80
C 2.41 0.72 1.72
S 0.73 1.19 1.98
C -0.07 0.42 0.60
C 0.21 0.83 -0.70
C -0.43 0.22 -1.77
C -1.37 -0.79 -1.54
C -1.65 -1.19 -0.24
C -1.00 -0.59 0.84
H 3.04 1.11 2.53
H 0.93 1.62 -0.87
H -0.21 0.53 -2.78
H -1.87 -1.26 -2.37
H -2.37 -1.97 -0.05
H -1.20 -0.91 1.85

Rotational constants (GHz): 2.931, 0.980, 0.860